## Enthalpies of isomers of C4H7ClO4S (calculated, isolated molecules, 298.15 K, ±0.8 kJ/mol)

isomer	ΔH relative to the lowest isomer listed (kJ/mol)
O=S(=O)(O)OC/C=C\CCl	2
O=S(=O)(O)OC/C=C/CCl	0